Distorted molecules: calculated positions (Å) and forces (eV/Å, ±0.009); atoms in the order of the SMILES, hydrogens last

CC(=O)CC[C@@](O)(C#N)OC(C)=O:

Energy above the relaxed shape: 0.377 eV

{"atoms": ["C", "C", "O", "C", "C", "C", "O", "C", "N", "O", "C", "C", "O", "H", "H", "H", "H", "H", "H", "H", "H", "H", "H", "H"],
 "positions": [[-1.735, -2.261, -3.212], [-1.753, -1.159, -2.187], [-2.653, -0.352, -2.121], [-0.572, -1.113, -1.242], [-0.623, 0.091, -0.321], [0.534, 0.109, 0.658], [0.466, -1.013, 1.456], [1.831, 0.181, -0.074], [2.795, 0.222, -0.712], [0.39, 1.326, 1.411], [1.282, 1.517, 2.412], [1.09, 2.849, 3.06], [2.115, 0.699, 2.712], [-2.672, -2.271, -3.762], [-0.907, -2.097, -3.903], [-1.569, -3.224, -2.733], [0.345, -1.119, -1.837], [-0.564, -2.04, -0.664], [-1.535, 0.082, 0.273], [-0.609, 1.017, -0.892], [1.218, -0.971, 2.062], [0.046, 2.983, 3.331], [1.65, 2.909, 3.83], [1.352, 3.629, 2.347]],
 "forces": [[-0.02, 0.028, -0.033], [0.0, -0.007, 0.007], [0.003, 0.006, -0.005], [0.012, 0.009, 0.0], [0.021, -0.024, 0.014], [-0.021, 0.046, -0.007], [0.012, -0.017, 0.019], [0.083, 0.005, -0.05], [-0.071, -0.004, 0.044], [0.014, -0.042, -0.022], [-0.119, 0.034, -0.111], [-3.677, -0.411, -5.096], [0.026, 0.011, 0.035], [0.021, 0.0, 0.013], [-0.009, -0.006, 0.007], [0.003, -0.023, 0.01], [-0.013, -0.004, 0.005], [0.0, 0.002, -0.006], [-0.001, 0.003, 0.001], [-0.005, 0.006, -0.003], [-0.016, -0.007, -0.008], [-0.044, -0.01, -0.076], [3.863, 0.427, 5.317], [-0.062, -0.024, -0.055]]}

COC/N=C/SC:

Energy above the relaxed shape: 7.615 eV

{"atoms": ["C", "O", "C", "N", "C", "S", "C", "H", "H", "H", "H", "H", "H", "H", "H", "H"],
 "positions": [[-2.71, -0.154, 1.163], [-1.243, -0.395, 0.946], [-0.961, 0.55, 0.095], [0.287, 0.176, -0.277], [0.858, -0.777, -0.044], [2.701, -1.386, -0.43], [3.129, -0.131, -1.502], [-3.546, -0.222, 0.444], [-3.46, -0.822, 1.843], [-2.643, 1.027, 1.93], [-0.723, 1.605, 0.5], [-1.667, 0.687, -0.626], [0.388, -1.386, 0.781], [2.211, 0.078, -2.383], [3.903, -0.224, -1.88], [2.995, 1.15, -1.079]],
 "forces": [[-1.538, 1.758, 5.699], [-7.864, -2.518, 3.535], [3.497, 3.773, 1.188], [-0.375, 9.37, -7.511], [5.65, -10.009, 4.917], [-2.697, 0.114, 1.248], [-16.002, 7.601, 3.555], [1.733, 1.099, -1.597], [3.271, 0.531, -0.193], [-0.828, -3.389, -2.752], [-1.124, -1.107, 0.278], [-1.482, 0.152, -2.579], [1.328, -0.841, -1.024], [2.666, -1.115, 2.154], [12.974, -1.554, -6.357], [0.791, -3.865, -0.561]]}